Effects of one substituent (computed, isolated molecules, 298.15 K, ±0.02 eV)

Bond dissociation enthalpy:

| substituent | molecule | product | bond dissociation enthalpy (eV) |
| --- | --- | --- | --- |
| methoxycarbonyl | COC(=O)CNC(=O)c1cccc(OC(C)=O)c1 | COC(=O)[CH]NC(=O)c1cccc(OC(C)=O)c1 + [H] | 3.645 |
| vinyl | C=CCNC(=O)c1cccc(OC(C)=O)c1 | C=C[CH]NC(=O)c1cccc(OC(C)=O)c1 + [H] | 3.403 |
| aminomethyl | CC(=O)Oc1cccc(C(=O)NCCN)c1 | CC(=O)Oc1cccc(C(=O)N[CH]CN)c1 + [H] | 3.982 |
| methyl | CCNC(=O)c1cccc(OC(C)=O)c1 | C[CH]NC(=O)c1cccc(OC(C)=O)c1 + [H] | 4.009 |
| cyano | CC(=O)Oc1cccc(C(=O)NCC#N)c1 | CC(=O)Oc1cccc(C(=O)N[CH]C#N)c1 + [H] | 3.659 |
| acetamido | CC(=O)NCNC(=O)c1cccc(OC(C)=O)c1 | CC(=O)N[CH]NC(=O)c1cccc(OC(C)=O)c1 + [H] | 3.935 |
| acetyl | CC(=O)CNC(=O)c1cccc(OC(C)=O)c1 | CC(=O)[CH]NC(=O)c1cccc(OC(C)=O)c1 + [H] | 3.526 |
| ethynyl | C#CCNC(=O)c1cccc(OC(C)=O)c1 | C#C[CH]NC(=O)c1cccc(OC(C)=O)c1 + [H] | 3.557 |
| isopropyl | CC(=O)Oc1cccc(C(=O)NCC(C)C)c1 | CC(=O)Oc1cccc(C(=O)N[CH]C(C)C)c1 + [H] | 4.067 |
| methylsulfonyl | CC(=O)Oc1cccc(C(=O)NCS(C)(=O)=O)c1 | CC(=O)Oc1cccc(C(=O)N[CH]S(C)(=O)=O)c1 + [H] | 4.039 |
| cyclopropyl | CC(=O)Oc1cccc(C(=O)NCC2CC2)c1 | CC(=O)Oc1cccc(C(=O)N[CH]C2CC2)c1 + [H] | 4.008 |
| bromo | CC(=O)Oc1cccc(C(=O)NCBr)c1 | CC(=O)Oc1cccc(C(=O)N[CH]Br)c1 + [H] | 4.163 |

| substituent | molecule | product | bond dissociation enthalpy (eV) |
| --- | --- | --- | --- |
| cyanomethyl | N#CCC(NCl)C(=O)O | N#CC[CH]C(=O)O + [NH]Cl | 2.987 |
| acetoxy | CC(=O)OC(NCl)C(=O)O | CC(=O)O[CH]C(=O)O + [NH]Cl | 2.985 |
| carboxy | O=C(O)C(NCl)C(=O)O | O=C(O)[CH]C(=O)O + [NH]Cl | 2.917 |
| 4-fluorophenyl | O=C(O)C(NCl)c1ccc(F)cc1 | O=C(O)[CH]c1ccc(F)cc1 + [NH]Cl | 2.544 |
| 4-aminophenyl | Nc1ccc(C(NCl)C(=O)O)cc1 | Nc1ccc([CH]C(=O)O)cc1 + [NH]Cl | 2.560 |
| benzyl | O=C(O)C(Cc1ccccc1)NCl | O=C(O)[CH]Cc1ccccc1 + [NH]Cl | 3.028 |
| H | O=C(O)CNCl | [CH2]C(=O)O + [NH]Cl | 3.072 |

Proton affinity:

| substituent | molecule | product | proton affinity (eV) |
| --- | --- | --- | --- |
| fluoro | O=C1CC(C(F)(F)F)CCN1F | [OH+]=C1CC(C(F)(F)F)CCN1F | 8.882 |
| nitro | O=C1CC(C(F)(F)F)CCN1[N+](=O)[O-] | O=[N+]([O-])N1CCC(C(F)(F)F)CC1=[OH+] | 8.747 |
| hydroxymethyl | O=C1CC(C(F)(F)F)CCN1CO | OCN1CCC(C(F)(F)F)CC1=[OH+] | 9.145 |
| hydroxy | O=C1CC(C(F)(F)F)CCN1O | ON1CCC(C(F)(F)F)CC1=[OH+] | 9.031 |
| formyl | O=CN1CCC(C(F)(F)F)CC1=O | O=CN1CCC(C(F)(F)F)CC1=[OH+] | 8.577 |
| ethynyl | C#CN1CCC(C(F)(F)F)CC1=O | C#CN1CCC(C(F)(F)F)CC1=[OH+] | 9.087 |
| methoxycarbonyl | COC(=O)N1CCC(C(F)(F)F)CC1=O | COC(=O)N1CCC(C(F)(F)F)CC1=[OH+] | 9.452 |
| phenyl | O=C1CC(C(F)(F)F)CCN1c1ccccc1 | [OH+]=C1CC(C(F)(F)F)CCN1c1ccccc1 | 9.588 |
| methylsulfonyl | CS(=O)(=O)N1CCC(C(F)(F)F)CC1=O | CS(=O)(=O)N1CCC(C(F)(F)F)CC1=[OH+] | 9.035 |
| ethyl | CCN1CCC(C(F)(F)F)CC1=O | CCN1CCC(C(F)(F)F)CC1=[OH+] | 9.433 |
| amino | NN1CCC(C(F)(F)F)CC1=O | NN1CCC(C(F)(F)F)CC1=[OH+] | 9.346 |
| acetoxy | CC(=O)ON1CCC(C(F)(F)F)CC1=O | CC(=O)ON1CCC(C(F)(F)F)CC1=[OH+] | 9.127 |